Calculated enthalpies of isomers (isolated molecules, 298.15 K):

C12H19F3N2O (±1.2 kJ/mol):

isomer                                               ΔH relative to the lowest isomer listed (kJ/mol)
CC(=O)N[C@@H]1CC[C@@H]2C[C@H](C(F)(F)F)NC[C@H]2C1    3
CC(=O)N[C@@H]1CC[C@@H]2C[C@@H](C(F)(F)F)NC[C@@H]2C1  15
CC(=O)N[C@@H]1CC[C@@H]2C[C@@H](C(F)(F)F)NC[C@H]2C1   17
CC(=O)N[C@@H]1CC[C@H]2C[C@@H](C(F)(F)F)NC[C@@H]2C1   0

C13H17NO (±1 kJ/mol):

isomer                      ΔH relative to the lowest isomer listed (kJ/mol)
C/N=C(/Cc1ccc(OC)cc1)C1CC1  3
C/N=C(\Cc1ccc(OC)cc1)C1CC1  0

C6H6F3NO4 (±1 kJ/mol):

isomer                                ΔH relative to the lowest isomer listed (kJ/mol)
COC(=O)[C@@H]1NC(=O)[C@H]1OC(F)(F)F   0
COC(=O)[C@@H]1NC(=O)[C@@H]1OC(F)(F)F  1

C8H16N2O3 (±2 kJ/mol):

isomer                       ΔH relative to the lowest isomer listed (kJ/mol)
CC(=O)ON1CCO[C@@H](N(C)C)C1  328
CC(C)(C)COC(=O)NCC(N)=O      0
CC(=O)NCNC(=O)OCC(C)C        12
CC(=O)NCOC(=O)NCC(C)C        11
CC(=O)O[C@@H]1CN(N(C)C)CCO1  278
CC(C)(C)CNC(=O)OCC(N)=O      5

C6H10FN (±0.8 kJ/mol):

isomer          ΔH relative to the lowest isomer listed (kJ/mol)
C=CC/C(CF)=N/C  6
C=CC/C(CF)=N\C  0

C5H9ClN2 (±1.5 kJ/mol):

isomer                    ΔH relative to the lowest isomer listed (kJ/mol)
N#CCC[C@@H](N)CCl         0
C[C@@H](C=[N+]=[N-])CCCl  147
N#CC[C@@H](CN)CCl         9
CC[C@@](N)(C#N)CCl        6
NC/C=C/C=N/CCl            108
CN(C)C[C@@H](Cl)C#N       85
N#C[C@@H](Cl)CCCN         30
C=C[C@@H](N)N/C=C\Cl      113